Computed geometry and vibrations of C[S@](=O)CSC[Si](C)(C)C, C6H16OS2Si (gas phase, Å, at the energy minimum)

26
C[S@](=O)CSC[Si](C)(C)C C6H16OS2Si
H -3.64 -0.21 1.03
H -1.00 -1.67 1.16
H -0.66 1.37 -1.67
C 3.29 -0.56 -1.68
C -3.21 0.47 0.30
H -1.54 0.82 3.09
O 0.86 -1.32 -2.33
H 2.88 -2.41 0.40
H 4.21 -0.91 -1.23
H -1.62 2.44 2.40
C -0.54 -0.93 0.50
H -0.62 -1.27 -0.53
C -0.66 1.86 -0.69
H 2.84 0.24 -1.10
C -1.13 1.47 2.31
H 0.37 2.12 -0.45
H 1.25 -3.04 0.09
H -1.23 2.79 -0.78
H -3.38 0.05 -0.69
Si -1.39 0.75 0.61
H 3.48 -0.23 -2.70
H -3.76 1.41 0.36
C 1.90 -2.17 -0.01
S 1.22 -0.78 0.90
H -0.07 1.61 2.52
S 2.12 -1.91 -1.80

Frequencies (harmonic, cm-1): 13, 32, 51, 109, 114, 139, 156, 166, 174, 186, 198, 201, 221, 235, 248, 278, 310, 340, 453, 599, 620, 661, 672, 681, 697, 707, 714, 756, 772, 784, 814, 823, 866, 875, 884, 955, 967, 1093, 1111, 1139, 1180, 1215, 1289, 1290, 1297, 1327, 1412, 1431, 1455, 1455, 1460, 1461, 1468, 1470, 1471, 1477, 3025, 3027, 3028, 3038, 3040, 3054, 3108, 3109, 3110, 3112, 3112, 3114, 3116, 3124, 3146, 3161
Zero-point energy: 132.1 kcal/mol
Entropy at 298.15 K (vibrations below 60 cm^-1 counted as 60): 524.5 J/(mol K)
Rotational constants (GHz): 1.474, 0.446, 0.417